Calculated conformers (isolated molecules, atoms numbered as in the SMILES, hydrogens last, from a machine-learned potential, ±0.4 kJ/mol)

C=Cc1ncc(S[C@H]2CCN(B(O)O)[C@H]([C@@H]([C@H](C)O)[N+](=O)[O-])S2)[nH]1

conformer	shape	energy above the lowest (kJ/mol)
1	C1-C2-C3-N4 0°; C5-C6-S7-C8 -92°; C6-S7-C8-C9 77°; C10-N11-B12-O13 5°; N11-B12-O13-H34 -173°; S7 on C8 equatorial; B12 on N11 equatorial; C16 on C15 axial; hydrogen bond O19-H···O14 2.02 Å	0.00
2	C1-C2-C3-N4 178°; C5-C6-S7-C8 -97°; C6-S7-C8-C9 48°; C10-N11-B12-O13 38°; N11-B12-O13-H34 -176°; S7 on C8 axial; B12 on N11 axial; C16 on C15 equatorial; hydrogen bond O19-H···O21 2.12 Å	6.85
3	C1-C2-C3-N4 0°; C5-C6-S7-C8 -98°; C6-S7-C8-C9 51°; C10-N11-B12-O13 -137°; N11-B12-O13-H34 28°; S7 on C8 axial; B12 on N11 axial; C16 on C15 equatorial	21.70

O=C(F)c1nnc2c(n1)[C@H]1CCO[C@H]1[C@@H]2C(F)F

conformer	shape	energy above the lowest (kJ/mol)
1	O1-C2-C4-N5 175°; C14-C15-C16-F17 65°	0.00
2	O1-C2-C4-N5 174°; C14-C15-C16-F17 -57°	6.34
3	O1-C2-C4-N5 -5°; C14-C15-C16-F17 -175°	8.70
4	O1-C2-C4-N5 176°; C14-C15-C16-F17 64°	12.76
5	O1-C2-C4-N5 -6°; C14-C15-C16-F17 -178°	15.18

CC(C)(Cl)CC(=O)O

conformer	shape	energy above the lowest (kJ/mol)
1	C1-C2-C5-C6 64°; C2-C5-C6-O7 -1°; C5-C6-O8-H17 180°	0.00
2	C1-C2-C5-C6 69°; C2-C5-C6-O7 -74°; C5-C6-O8-H17 -179°	3.29
3	C1-C2-C5-C6 -173°; C2-C5-C6-O7 -64°; C5-C6-O8-H17 -179°	4.02
4	C1-C2-C5-C6 -70°; C2-C5-C6-O7 -119°; C5-C6-O8-H17 -180°	8.07
5	C1-C2-C5-C6 -45°; C2-C5-C6-O7 121°; C5-C6-O8-H17 5°	12.65

C=C[C@]12CCS[C@]1(C)CCC[C@H]2NO

conformer	shape	energy above the lowest (kJ/mol)
1	C1-C2-C3-C4 -57°; C11-C12-N13-O14 -153°; C12-N13-O14-H33 -130°; C2 on C3 axial; C4 on C3 equatorial; S6 on C7 equatorial; C8 on C7 axial; N13 on C12 axial	0.00
2	C1-C2-C3-C4 -55°; C11-C12-N13-O14 -65°; C12-N13-O14-H33 -123°; C2 on C3 axial; C4 on C3 equatorial; S6 on C7 equatorial; C8 on C7 axial; N13 on C12 axial	2.83
3	C1-C2-C3-C4 100°; C11-C12-N13-O14 -154°; C12-N13-O14-H33 -131°; C2 on C3 axial; C4 on C3 equatorial; S6 on C7 equatorial; C8 on C7 axial; N13 on C12 axial	12.42
4	C1-C2-C3-C4 99°; C11-C12-N13-O14 -66°; C12-N13-O14-H33 -123°; C2 on C3 axial; C4 on C3 equatorial; S6 on C7 equatorial; C8 on C7 axial; N13 on C12 axial	13.82
5	C1-C2-C3-C4 97°; C11-C12-N13-O14 -148°; C12-N13-O14-H33 -128°	20.36

C=C[C@]12CCS[C@]1(C)CCC[C@@H]2NO

conformer	shape	energy above the lowest (kJ/mol)
1	C1-C2-C3-C4 -45°; C11-C12-N13-O14 177°; C12-N13-O14-H33 -126°; C2 on C3 axial; C4 on C3 equatorial; S6 on C7 equatorial; C8 on C7 axial; N13 on C12 equatorial	0.00
2	C1-C2-C3-C4 -39°; C11-C12-N13-O14 58°; C12-N13-O14-H33 125°; C2 on C3 axial; C4 on C3 equatorial; S6 on C7 equatorial; C8 on C7 axial; N13 on C12 equatorial	2.34
3	C1-C2-C3-C4 -50°; C11-C12-N13-O14 155°; C12-N13-O14-H33 130°; C2 on C3 axial; C4 on C3 equatorial; S6 on C7 equatorial; C8 on C7 axial; N13 on C12 equatorial	10.90
4	C1-C2-C3-C4 -18°; C11-C12-N13-O14 -38°; C12-N13-O14-H33 -102°; C2 on C3 axial; C4 on C3 equatorial; S6 on C7 equatorial; C8 on C7 axial; N13 on C12 equatorial	13.03

C=C[C@]12CCS[C@@]1(C)CCC[C@@H]2NO

conformer	shape	energy above the lowest (kJ/mol)
1	C1-C2-C3-C4 -89°; C11-C12-N13-O14 78°; C12-N13-O14-H33 -127°; C2 on C3 equatorial; C4 on C3 axial; S6 on C7 equatorial; C8 on C7 axial; N13 on C12 axial	0.00
2	C1-C2-C3-C4 -18°; C11-C12-N13-O14 62°; C12-N13-O14-H33 122°; C2 on C3 equatorial; C4 on C3 axial; S6 on C7 equatorial; C8 on C7 axial; N13 on C12 axial	13.84
3	C1-C2-C3-C4 -12°; C11-C12-N13-O14 54°; C12-N13-O14-H33 126°	14.67
4	C1-C2-C3-C4 86°; C11-C12-N13-O14 57°; C12-N13-O14-H33 125°; C2 on C3 equatorial; C4 on C3 axial; S6 on C7 equatorial; C8 on C7 axial; N13 on C12 axial	15.92